**Enthalpies of isomers, calculated (isolated molecules, 298.15 K)**

C16H17NO (±1.2 kJ/mol):

isomer,enthalpy above the lowest of these (kJ/mol)
Nc1ccc(/C=C(/O)CCc2ccccc2)cc1,8
Nc1ccc(/C=C(\O)CCc2ccccc2)cc1,0

C5H8N2O2 (±1.7 kJ/mol):

isomer,enthalpy above the lowest of these (kJ/mol)
OCc1c[nH]c(CO)n1,0
COc1nc(CO)c[nH]1,20
COc1c[nH]c(CO)n1,36
NCc1nc(CO)co1,34
CN(C)c1nc(O)co1,41
COc1nc(CN)co1,53
CN(C)c1coc(O)n1,43
COc1coc(CN)n1,71

C10H11NO5 (±3 kJ/mol):

isomer,enthalpy above the lowest of these (kJ/mol)
O=C(O)CC[C@@H](O)c1ccc([N+](=O)[O-])cc1,0
O=[N+]([O-])c1ccc(C(O)(O)C[C@@H]2CO2)cc1,153
CC(=O)OCOCc1ccc([N+](=O)[O-])cc1,67

C13H14NP (±3 kJ/mol):

isomer,enthalpy above the lowest of these (kJ/mol)
Nc1ccc([P@@H]Cc2ccccc2)cc1,0
CP(C)C=C=CCc1ccc(C#N)cc1,158